Enthalpies of isomers, computed (gas phase, 298.15 K)

C15H17BN4O2 (±0.3 kcal/mol)

isomer: enthalpy above the lowest of these (kcal/mol)
- OB(O)[C@H]1C[C@H]2CCC[C@@]21/N=N/c1ccc2cncnc2c1: 0.0
- OB(O)[C@H]1C[C@@H]2CCC[C@]21/N=N/c1ccc2cncnc2c1: 1.0

C13H16N2O3S3 (±0.3 kcal/mol)

- CO[C@H]1CS[C@@H](C(N)=O)S[C@H]1NC(=O)c1cccc(S)c1: 0.0
- CO[C@H]1CS[C@H](C(N)=O)S[C@H]1NC(=O)c1cccc(S)c1: 5.4
- CO[C@H]1CS[C@H](C(N)=O)S[C@@H]1NC(=O)c1cccc(S)c1: 5.7
- CO[C@H]1CS[C@@H](C(N)=O)S[C@@H]1NC(=O)c1cccc(S)c1: 6.7

C14H16BrNO (±0.3 kcal/mol)

- C[C@H](c1ccc(C#N)c(Br)c1)[C@H]1CCCOC1: 0.0
- C[C@H](c1ccc(C#N)c(Br)c1)[C@@H]1CCCOC1: 0.0

C6H10O3 (±0.4 kcal/mol)

- CC(=O)[C@H](C)CC(=O)O: 0.0
- CC(C)(C=O)CC(=O)O: 6.4
- CC(C)(CC=O)C(=O)O: 7.1
- C[C@H](CCC=O)C(=O)O: 8.3
- CC(=O)OC[C@H](C)C=O: 16.4
- COC(=O)C[C@H](C)C=O: 17.8

C11H22N2O (±0.6 kcal/mol)

- CN[C@H]1C[C@H](CCO)[C@]2(C)NCC[C@H]12: 0.0
- CCO[C@H]1CNC[C@@H]2CCCN[C@H]2C1: 9.2
- CCO[C@H]1CN[C@@H]2CCCCNC[C@H]21: 15.8

C7H10O2 (±0.19 kcal/mol)

- O=C[C@H](O)/C=C\C1CC1: 0.0
- O=C[C@H](O)/C=C/C1CC1: 0.0

C16H28N6 (±0.3 kcal/mol)

- CC(C)(C)[C@@H]1CC[C@@H](/C=C(/NN)N(N)c2cccnn2)CC1: 0.0
- CC(C)(C)[C@@H]1CC[C@@H](/C=C(\NN)N(N)c2cccnn2)CC1: 0.0
- CC(C)(C)[C@@H]1CC[C@H](/C=C(/NN)N(N)c2cccnn2)CC1: 1.6

C7H13NO3 (±0.2 kcal/mol)

- CN(/C=C/C(=O)O)CCCO: 0.0
- CN(/C=C\C(=O)O)CCCO: 3.4